Reaction enthalpies from bond strengths, computed (gas phase, 298.15 K, bond dissociation enthalpies in kJ/mol, from a machine-learned potential, ±2 kJ/mol)

COc1cc(C(C)=O)on1 + hydrogen, [H][H] -> COc1ccon1 + acetaldehyde, CC=O; broken C-C in COc1cc(C(C)=O)on1 430.5, H-H in hydrogen, [H][H] 435.4; formed C-H in COc1ccon1 494.9, C-H in acetaldehyde, CC=O 372.9; ΔH 865.9 - 867.8 = -1.9 kJ/mol